Conformers of COc1c(F)nnc([N+](=O)[O-])c1O[C@@H]1[C@@H](Cl)CCSC[C@H]1C(=O)O, calculated (gas phase, atoms numbered as in the SMILES, hydrogens last, machine-learned potential, ±0.1 kcal/mol)

conformer: shape, ΔE (kcal/mol)
1: C1-O2-C3-C4 72°; N7-C8-N9-O10 72°; C8-C12-O13-C14 -172°; C12-O13-C14-C15 -104°; C20-C21-C22-O23 85°, 0.00
2: C1-O2-C3-C4 -48°; N7-C8-N9-O10 -117°; C8-C12-O13-C14 -142°; C12-O13-C14-C15 -137°; C20-C21-C22-O23 114°, 0.20
3: C1-O2-C3-C4 -42°; N7-C8-N9-O10 109°; C8-C12-O13-C14 131°; C12-O13-C14-C15 -103°; C20-C21-C22-O23 157°, 0.63
4: C1-O2-C3-C4 -50°; N7-C8-N9-O10 93°; C8-C12-O13-C14 -151°; C12-O13-C14-C15 -109°; C20-C21-C22-O23 -89°, 1.05
5: C1-O2-C3-C4 38°; N7-C8-N9-O10 -113°; C8-C12-O13-C14 -150°; C12-O13-C14-C15 -179°; C20-C21-C22-O23 -64°, 1.93